Conformers (computed, gas phase, atoms numbered as in the SMILES, hydrogens last, from a machine-learned potential, ±0.004 eV):

**CC(=O)O[C@H](CC(F)(F)F)B(O)O**

conformer: shape | ΔE (eV)
1: C1-C2-O4-C5 175°; C2-O4-C5-C6 -74°; O4-C5-C6-C7 -54°; C5-C6-C7-F8 -166°; O4-C5-B11-O12 -7° | 0.000
2: C1-C2-O4-C5 -172°; C2-O4-C5-C6 72°; O4-C5-C6-C7 54°; C5-C6-C7-F8 168°; O4-C5-B11-O12 -40° | 0.045
3: C1-C2-O4-C5 179°; C2-O4-C5-C6 -161°; O4-C5-C6-C7 -74°; C5-C6-C7-F8 58°; O4-C5-B11-O12 18° | 0.104

**N#C[C@H](CCC(F)(F)c1nnn[nH]1)[C@@H]1CCCS1**

1: C2-C3-C4-C5 78°; C3-C4-C5-C6 100°; C4-C5-C6-F7 -178°; C5-C6-C9-N10 -46°; C2-C3-C14-C15 -61° | 0.000
2: C2-C3-C4-C5 -82°; C3-C4-C5-C6 69°; C4-C5-C6-F7 -68°; C5-C6-C9-N10 65°; C2-C3-C14-C15 -59°; hydrogen bond N13-H···N1 2.22 Å | 0.033
3: C2-C3-C4-C5 -75°; C3-C4-C5-C6 73°; C4-C5-C6-F7 41°; C5-C6-C9-N10 -33°; C2-C3-C14-C15 -55° | 0.061
4: C2-C3-C4-C5 58°; C3-C4-C5-C6 175°; C4-C5-C6-F7 173°; C5-C6-C9-N10 -26°; C2-C3-C14-C15 -60° | 0.072
5: C2-C3-C4-C5 57°; C3-C4-C5-C6 178°; C4-C5-C6-F7 173°; C5-C6-C9-N10 -24°; C2-C3-C14-C15 -58° | 0.073

**O=C(O)[C@H](Cc1ccncc1)c1ccco1**

1: O1-C2-O3-H17 1°; O1-C2-C4-C5 6°; C2-C4-C5-C6 175°; C4-C5-C6-C7 -91°; C2-C4-C12-C13 -121° | 0.000
2: O1-C2-O3-H17 1°; O1-C2-C4-C5 41°; C2-C4-C5-C6 67°; C4-C5-C6-C7 -93°; C2-C4-C12-C13 30° | 0.011
3: O1-C2-O3-H17 2°; O1-C2-C4-C5 29°; C2-C4-C5-C6 70°; C4-C5-C6-C7 -94°; C2-C4-C12-C13 -109° | 0.024
4: O1-C2-O3-H17 0°; O1-C2-C4-C5 119°; C2-C4-C5-C6 172°; C4-C5-C6-C7 88°; C2-C4-C12-C13 -110° | 0.047
5: O1-C2-O3-H17 1°; O1-C2-C4-C5 -9°; C2-C4-C5-C6 -77°; C4-C5-C6-C7 92°; C2-C4-C12-C13 -139° | 0.056

**F/C=C/[C@H]1C[C@H]1[SiH3]**

1: C2-C3-C4-C5 148° | 0.000
2: C2-C3-C4-C5 26° | 0.016